Heats of reaction, computed (isolated molecules, 298.15 K, machine-learned potential, ±3 kJ/mol)

{"reaction": "C=Cc1c(CC)cccc1CO + ClCl ⇌ C=Cc1c(CO)ccc(Cl)c1CC + Cl", "type": "chlorination of the aromatic ring", "reaction_enthalpy_kj_per_mol": -125, "delta_g_kj_per_mol": -123, "log10_k": 21.5}